**Reaction enthalpies from bond strengths (computed, isolated molecules, 298.15 K, bond dissociation enthalpies in kcal/mol, from a machine-learned potential, ±0.6 kcal/mol)**

NC(=O)c1cccc(C(=O)CC=O)c1 + CCl → C + NC(=O)c1cccc(C(=O)C(Cl)C=O)c1: ΔH 0.5 kcal/mol
  broken: H-C in NC(=O)c1cccc(C(=O)CC=O)c1 91.0, C-Cl in CCl 83.6
  formed: H-C in C 104.7, C-Cl in NC(=O)c1cccc(C(=O)C(Cl)C=O)c1 69.4

CC(=O)OC(N)C(=O)NCCc1ccccc1 + O → ONCCc1ccccc1 + CC(=O)OC(N)C=O: ΔH 67.0 kcal/mol
  broken: N-C in CC(=O)OC(N)C(=O)NCCc1ccccc1 103.9, O-H in O 118.6
  formed: N-O in ONCCc1ccccc1 64.3, C-H in CC(=O)OC(N)C=O 91.2